**Cube of single atoms of Mg and O, Mg12O7, computed**

Start (Å):
Mg -0.04 -0.15 -0.08
Mg 2.00 0.02 -0.02
Mg 3.99 -0.01 0.06
O 4.22 1.86 -0.14
Mg 4.10 3.78 -0.01
O 2.67 4.20 0.03
Mg 0.67 4.23 0.02
Mg 0.02 2.98 0.00
Mg 0.07 -0.03 3.09
Mg 2.81 -0.03 4.27
Mg 4.14 0.69 4.19
Mg 4.15 2.53 4.22
O 3.71 4.14 4.28
O 1.81 4.30 4.20
O 0.01 3.88 4.19
Mg 0.00 2.04 4.21
O 4.30 -0.05 2.09
Mg 4.18 4.19 2.19
O -0.03 4.22 2.08

Relaxed: Mg12O7
Energy released: 5442 kJ/mol, ±2%

Relaxed positions (Å):
Mg -0.87 -0.72 0.69
Mg 1.60 0.89 -0.27
Mg 3.91 1.24 1.58
O 3.39 1.39 -0.27
Mg 4.13 3.12 -0.60
O 3.25 4.58 0.13
Mg 2.15 4.26 1.67
Mg -0.57 2.38 1.33
Mg -0.69 0.04 3.34
Mg 1.92 -1.05 2.21
Mg 2.95 1.07 4.11
Mg 3.50 3.80 4.08
O 3.44 5.23 2.90
O 2.89 2.49 2.66
O 2.37 2.60 5.14
Mg 1.01 2.78 3.74
O 3.48 -0.22 2.82
Mg 4.58 5.19 1.38
O 0.35 3.72 2.23

Heated to 2200 K, 1.5 ps at each temperature: Mg11O7 and Mg

**House of single atoms of Cl, Cl16**

Start (Å):
Cl (-4.26, -0.00, 0.00); Cl (-2.27, -0.13, 0.09); Cl (-0.20, -0.10, 0.04); Cl (1.85, 0.03, 0.10); Cl (3.77, -0.05, -0.05); Cl (4.38, 1.37, 0.06); Cl (4.41, 3.58, 0.03); Cl (4.36, 5.59, 0.02); Cl (3.01, 7.09, 0.01); Cl (1.58, 8.40, 0.01); Cl (0.28, 9.93, 0.06); Cl (-1.33, 8.96, 0.02); Cl (-2.65, 7.49, -0.03); Cl (-4.07, 6.02, 0.05); Cl (-4.35, 3.94, 0.02); Cl (-4.24, 1.94, -0.05)

Relaxed: 8 Cl2 (chlorine)
Energy released: 471 kcal/mol, ±2%

Relaxed positions (Å):
Cl (-2.74, -1.31, -0.27); Cl (-3.85, -0.26, 1.00); Cl (-0.48, -1.42, 2.67); Cl (0.74, -1.30, 1.10); Cl (2.66, -0.94, -1.60); Cl (2.33, 1.01, -1.36); Cl (1.71, 4.20, -0.53); Cl (3.65, 4.47, -0.86); Cl (2.91, 7.69, -0.55); Cl (1.72, 9.27, -0.31); Cl (-1.38, 12.74, 0.04); Cl (-1.33, 10.75, 0.03); Cl (-0.93, 7.46, -0.06); Cl (-2.67, 6.50, 0.07); Cl (-1.43, 3.51, 0.41); Cl (-0.66, 1.68, 0.63)

**Spiral of single atoms of Si, Si29**

Start (Å):
Si (-0.54, 1.20, 0.06); Si (-2.10, -0.05, -0.01); Si (-1.71, -2.00, -0.07); Si (0.05, -3.09, 0.03); Si (2.22, -2.76, -0.10); Si (3.63, -1.05, -0.02); Si (3.95, 0.88, 0.00); Si (3.35, 2.74, 0.05); Si (1.87, 4.15, -0.18); Si (0.10, 4.93, -0.01); Si (-1.98, 4.80, -0.07); Si (-3.71, 3.83, 0.03); Si (-5.13, 2.31, -0.10); Si (-5.92, 0.29, 0.07); Si (-5.89, -1.60, 0.02); Si (-5.32, -3.44, 0.01); Si (-3.90, -5.12, 0.05); Si (-2.30, -6.22, -0.01); Si (-0.43, -6.88, -0.01); Si (1.68, -6.93, 0.04); Si (3.70, -6.19, 0.04); Si (5.36, -5.04, -0.13); Si (6.71, -3.59, 0.02); Si (7.57, -1.72, 0.01); Si (7.82, 0.30, -0.00); Si (7.72, 2.36, -0.00); Si (6.95, 4.40, 0.15); Si (5.82, 5.95, 0.09); Si (4.36, 7.53, 0.08)

Relaxed: Si29
Energy released: 42.1 eV, ±2%

Relaxed positions (Å):
Si -0.45 0.61 -0.86
Si -2.54 0.62 0.17
Si -0.54 -0.49 -2.90
Si 0.64 -2.16 -1.75
Si 2.93 -2.63 -1.78
Si 3.29 -0.11 0.88
Si 4.37 -0.72 -1.43
Si 4.50 1.61 -1.00
Si 2.91 3.05 -1.97
Si 1.70 1.55 -0.61
Si -0.04 1.98 2.01
Si -0.32 -0.26 1.45
Si -2.26 1.18 2.44
Si -2.60 -1.15 2.09
Si -3.94 -1.29 0.09
Si -3.31 -3.53 -1.15
Si -2.13 -1.71 -1.69
Si -0.87 -3.91 -1.03
Si -0.12 -2.96 0.90
Si -0.60 -2.04 2.96
Si 1.93 -2.01 0.42
Si 3.52 -3.77 0.25
Si 4.94 -1.81 0.77
Si 6.53 -1.67 -0.96
Si 6.48 0.41 -0.01
Si 5.78 2.35 0.79
Si 2.35 1.90 1.73
Si 2.10 3.74 0.21
Si -0.27 3.25 -0.00

**Stick-man of single atoms of C and O, C9O10**

Start (Å):
O 1.56 -0.04 0.04
C 0.89 1.52 -0.06
O -0.79 1.41 -0.01
C -1.63 -0.08 0.01
O -0.85 -1.30 -0.06
C 0.74 -1.43 0.02
O 0.05 -3.12 0.05
C -0.04 -4.79 -0.11
O 0.04 -6.34 -0.04
C -3.80 -1.94 0.01
O -2.20 -2.49 0.05
C 2.15 -2.76 -0.09
O 3.71 -2.54 0.10
C -2.61 -10.74 0.02
O -1.90 -9.47 0.12
C -1.13 -8.31 0.02
O 1.11 -8.34 -0.01
C 2.05 -9.46 0.02
O 2.63 -10.77 0.04

Relaxed: 2 CO2, C2O and 5 CO (carbon monoxide)
Energy released: 950 kcal/mol, ±2%

Relaxed positions (Å):
O (2.07, 2.67, -0.04); C (0.81, 5.88, -0.52); O (-0.04, 5.25, -0.12); C (-2.21, 2.58, -0.11); O (-1.24, 2.00, -0.19); C (2.19, 1.63, 0.39); O (-0.30, -4.66, 0.19); C (-0.07, -5.79, 0.13); O (0.15, -6.93, 0.07); C (-7.21, -1.90, 0.11); O (-6.19, -2.38, 0.15); C (7.15, -3.67, -0.71); O (7.31, -2.64, -0.28); C (-4.99, -13.43, 0.23); O (-4.41, -12.32, 0.23); C (-3.82, -11.20, 0.23); O (2.98, -11.03, 0.11); C (3.58, -12.02, 0.12); O (4.19, -13.01, 0.14)

Heated to 2200 K, 1.5 ps at each temperature: 2 CO2 (carbon dioxide), 6 CO and C